Calculated positions (Å) and forces (kcal/mol/Å, ±0.2), one bond to hydrogen stretched or pressed. Atoms in the order of the SMILES, hydrogens last

molecule,bond,relaxed length (Å),length (Å),"force on H, away from its neighbour (kcal/mol/Å)",energy above the relaxed shape (kcal/mol)
COC[C@H](O)/C=C/CCO,O5–H17,0.959,1.247,-134.1,26.8
C#CC/C=C/[C@H]1C[C@H]1CC#C,C9–H21,1.092,1.310,-89.6,12.0

COC[C@H](O)/C=C/CCO

atom,x (Å),y (Å),z (Å),Fx (kcal/mol/Å),Fy (kcal/mol/Å),Fz (kcal/mol/Å)
C1,-2.488,-0.219,1.530,0.5,0.5,-0.1
O2,-1.535,-0.310,0.490,0.1,0.2,-0.2
C3,-1.124,-1.644,0.279,0.1,-2.6,0.5
C4,-0.116,-1.662,-0.860,5.4,2.7,-6.1
O5,0.290,-3.020,-0.966,94.8,-12.1,-85.3
C6,1.003,-0.729,-0.546,-0.9,0.9,0.2
C7,1.187,0.427,-1.185,0.2,-0.2,0.5
C8,2.044,1.530,-0.660,0.5,-0.7,-0.2
C9,1.143,2.537,0.063,-0.7,0.0,0.1
O10,0.437,1.953,1.137,0.1,0.3,0.0
H11,-3.391,-0.782,1.282,-0.4,-0.3,-0.1
H12,-2.078,-0.599,2.469,-0.1,0.0,-0.1
H13,-2.736,0.832,1.646,0.0,-0.2,0.0
H14,-1.980,-2.277,0.023,-0.2,0.1,0.3
H15,-0.651,-2.050,1.179,0.0,0.0,0.5
H16,-0.616,-1.333,-1.777,-0.2,0.6,0.2
H17,1.209,-3.077,-1.807,-99.1,10.6,89.8
H18,1.598,-0.969,0.331,-0.1,-0.2,0.1
H19,0.555,0.656,-2.038,-0.4,0.2,-0.3
H20,2.578,2.044,-1.461,0.0,0.2,0.1
H21,2.774,1.137,0.048,0.0,0.1,0.0
H22,0.453,2.987,-0.659,0.1,0.0,0.1
H23,1.746,3.335,0.491,0.2,0.1,-0.1
H24,-0.094,1.222,0.795,0.0,-0.1,-0.1

C#CC/C=C/[C@H]1C[C@H]1CC#C

atom,x (Å),y (Å),z (Å),Fx (kcal/mol/Å),Fy (kcal/mol/Å),Fz (kcal/mol/Å)
C1,-0.477,-2.759,2.675,0.2,-0.1,0.2
C2,-1.237,-1.981,2.155,-0.2,0.0,-0.1
C3,-2.150,-1.038,1.517,0.1,0.2,0.2
C4,-1.648,-0.459,0.221,0.3,-0.4,-1.0
C5,-0.474,-0.738,-0.345,-0.3,-0.7,0.3
C6,0.016,-0.162,-1.618,-0.6,-0.3,0.2
C7,-0.502,1.141,-2.162,-0.4,0.3,-0.1
C8,0.899,1.064,-1.626,-4.1,0.3,4.9
C9,1.232,1.766,-0.331,-58.1,-2.6,46.2
C10,2.372,1.154,0.352,-6.7,1.7,0.1
C11,3.312,0.629,0.894,0.7,-0.4,0.2
H12,0.189,-3.442,3.140,-0.1,0.1,-0.1
H13,-2.363,-0.225,2.217,0.0,-0.1,-0.1
H14,-3.106,-1.536,1.340,0.0,-0.1,0.0
H15,-2.329,0.230,-0.267,0.0,0.1,0.2
H16,0.189,-1.439,0.151,-0.3,0.2,-0.2
H17,0.287,-0.903,-2.359,0.1,0.0,-0.1
H18,-0.644,1.231,-3.227,0.1,-0.2,-0.4
H19,-1.220,1.683,-1.562,0.6,-0.2,-0.1
H20,1.703,1.057,-2.349,0.8,0.4,0.5
H21,0.192,1.729,0.465,71.2,2.6,-54.3
H22,1.449,2.818,-0.525,-3.6,-0.5,3.1
H23,4.137,0.170,1.377,0.6,-0.2,0.2